**Computed enthalpies of isomers (gas phase, 298.15 K, from a machine-learned potential, ±1.7 kJ/mol)**

C14H18BrClN2O3S

| isomer | enthalpy above the lowest of these (kJ/mol) |
| --- | --- |
| CCOc1c(S(=O)(=O)[C@@H]2C[C@@H]3CCN[C@@H]3N2)ccc(Br)c1Cl | 0.0 |
| CCOc1c(S(=O)(=O)[C@@H]2C[C@H]3CCN[C@H]3N2)ccc(Br)c1Cl | 1.3 |
| CCOc1c(S(=O)(=O)[C@@H]2C[C@@H]3CCN[C@H]3N2)ccc(Br)c1Cl | 49.6 |
| CCOc1c(S(=O)(=O)[C@@H]2C[C@H]3CCN[C@@H]3N2)ccc(Br)c1Cl | 50.1 |

C4H8N2O3S2

| isomer | enthalpy above the lowest of these (kJ/mol) |
| --- | --- |
| C[S@@](=O)NC(=S)NCC(=O)O | 0.0 |
| CC(=O)ONC(=S)N[S@@](C)=O | 171.3 |